**Calculated reaction thermochemistry (gas phase, 298.15 K, machine-learned potential, ±3 kJ/mol)**

reaction: type | ΔH (kJ/mol)
- NCC1CCC(=O)C(C(=O)O)C1 + chlorine, ClCl -> NCC1CCC(=O)C(C(=O)O)C1Cl + hydrogen chloride, Cl: chlorination of a saturated carbon | -128
- NCC1CCC(=O)C(C(=O)O)C1 + chlorine, ClCl -> NCC1CCC(=O)C(Cl)(C(=O)O)C1 + hydrogen chloride, Cl: chlorination of a saturated carbon | -107
- NCC1CCC(=O)C(C(=O)O)C1 + hydroxylamine, NO -> NCC1CCC(=NO)C(C(=O)O)C1 + water, O: oxime formation | -46
- NCC1CCC(=O)C(C(=O)O)C1 + water, O -> NCC1CCC(O)(O)C(C(=O)O)C1: hydration of the carbonyl group | -44
- NCC1CCC(=O)C(CN)C1 + methylamine, CN -> CN=C1CCC(CN)CC1CN + water, O: imine formation with methylamine | 0
- NCC1CCC(=O)C(CN)C1 + methane, C -> CC1CCC(=O)C(CN)C1 + methylamine, CN: exchange of groups with methane | 17
- NCC1CCC(=O)C(CN)C1 + hydrogen, [H][H] -> NCC1CCC(O)C(CN)C1: hydrogenation of the C=O bond | -58
- NCC1CCC(=O)C(CN)C1 + methanol, CO -> COC1(O)CCC(CN)CC1CN: addition of methanol to the carbonyl group | -52
- NCC1CCC(=O)C(Cl)C1 + hydrogen, [H][H] -> NCC1CCC(O)C(Cl)C1: hydrogenation of the C=O bond | -81
- NCC1CCC(=O)C(Cl)C1 + water, O -> NCC1CCC(=O)C(O)C1 + hydrogen chloride, Cl: exchange of chlorine for hydroxyl | 4
- NCC1CCC(=O)C(Cl)C1 + hydrogen cyanide, C#N -> N#CC1(O)CCC(CN)CC1Cl: addition of hydrogen cyanide to the carbonyl group | -63
- NCC1CCC(=O)C(Cl)C1 + chlorine, ClCl -> NCC1CC(Cl)C(=O)C(Cl)C1 + hydrogen chloride, Cl: chlorination of a saturated carbon | -114
- NCC1CCC(=O)C(F)C1 + hydrogen, [H][H] -> NCC1CCC(O)C(F)C1: hydrogenation of the C=O bond | -75
- NCC1CCC(=O)C(F)C1 + water, O -> NCC1CCC(O)(O)C(F)C1: hydration of the carbonyl group | -42
- NCC1CCC(=O)C(F)C1 + chlorine, ClCl -> NCC1CCC(=O)C(F)C1Cl + hydrogen chloride, Cl: chlorination of a saturated carbon | -122
- NCC1CCC(=O)C(F)C1 + chlorine, ClCl -> NCC1CC(F)C(=O)CC1Cl + hydrogen chloride, Cl: chlorination of a saturated carbon | -127
- NCC1CCC(=O)C(N)C1 + hydrogen, [H][H] -> NCC1CCC(O)C(N)C1: hydrogenation of the C=O bond | -72
- NCC1CCC(=O)C(N)C1 + methylamine, CN -> CN=C1CCC(CN)CC1N + water, O: imine formation with methylamine | 0
- NCC1CCC(=O)C(N)C1 + methane, C -> CC1CCC(=O)C(N)C1 + methylamine, CN: exchange of groups with methane | 18
- NCC1CCC(=O)C(N)C1 + chlorine, ClCl -> NC1CC(C(N)Cl)CCC1=O + hydrogen chloride, Cl: chlorination of a saturated carbon | -148
- NCC1CCC(=O)C(S)C1 + water, O -> NCC1CCC(O)(O)C(S)C1: hydration of the carbonyl group | -40
- NCC1CCC(=O)C(S)C1 + hydrogen, [H][H] -> NCC1CCC(O)C(S)C1: hydrogenation of the C=O bond | -68
- NCC1CCC(=O)C(S)C1 + hydroxylamine, NO -> NCC1CCC(=NO)C(S)C1 + water, O: oxime formation | -46
- NCC1CCC(=O)C(S)C1 + chlorine, ClCl -> NCC1CCC(=O)C(S)C1Cl + hydrogen chloride, Cl: chlorination of a saturated carbon | -125